Length of the C-C bond by substituent, computed (gas phase)

substituent: molecule; length of the C-C bond (Å)
chloro: ClCCC1CCC1; 1.514
formyl: O=CCCC1CCC1; 1.520
carboxy: O=C(O)CCC1CCC1; 1.521
chloromethyl: ClCCCC1CCC1; 1.521
fluoromethyl: FCCCC1CCC1; 1.522
H: CCC1CCC1; 1.522
methyl: CCCC1CCC1; 1.523
aminomethyl: NCCCC1CCC1; 1.523
silyl: [SiH3]CCC1CCC1; 1.531